Computed conformers (isolated molecules, atoms numbered as in the SMILES, hydrogens last, from a machine-learned potential, ±0.1 kcal/mol)

CC(C)CSc1occc1O:

{"conformer": "1", "shape": "C1-C2-C4-S5 66°; C2-C4-S5-C6 -95°; C4-S5-C6-O7 92°; C9-C10-O11-H23 176°", "energy_above_the_lowest_kcal_per_mol": 0.00}
{"conformer": "2", "shape": "C1-C2-C4-S5 171°; C2-C4-S5-C6 98°; C4-S5-C6-O7 -89°; C9-C10-O11-H23 -176°", "energy_above_the_lowest_kcal_per_mol": 0.01}
{"conformer": "3", "shape": "C1-C2-C4-S5 171°; C2-C4-S5-C6 176°; C4-S5-C6-O7 82°; C9-C10-O11-H23 177°", "energy_above_the_lowest_kcal_per_mol": 0.12}
{"conformer": "4", "shape": "C1-C2-C4-S5 -62°; C2-C4-S5-C6 -96°; C4-S5-C6-O7 91°; C9-C10-O11-H23 176°", "energy_above_the_lowest_kcal_per_mol": 0.13}
{"conformer": "5", "shape": "C1-C2-C4-S5 62°; C2-C4-S5-C6 61°; C4-S5-C6-O7 -94°; C9-C10-O11-H23 -4°", "energy_above_the_lowest_kcal_per_mol": 2.69}

COc1cc(OCC[Si](C)(C)C)c(Br)cn1:

{"conformer": "1", "shape": "C1-O2-C3-C4 -180°; C4-C5-O6-C7 1°; C5-O6-C7-C8 -179°; O6-C7-C8-Si9 57°; C7-C8-Si9-C10 152°", "energy_above_the_lowest_kcal_per_mol": 0.00}
{"conformer": "2", "shape": "C1-O2-C3-C4 -179°; C4-C5-O6-C7 4°; C5-O6-C7-C8 77°; O6-C7-C8-Si9 47°; C7-C8-Si9-C10 41°", "energy_above_the_lowest_kcal_per_mol": 0.25}
{"conformer": "3", "shape": "C1-O2-C3-C4 -180°; C4-C5-O6-C7 0°; C5-O6-C7-C8 180°; O6-C7-C8-Si9 180°; C7-C8-Si9-C10 -60°", "energy_above_the_lowest_kcal_per_mol": 0.59}
{"conformer": "4", "shape": "C1-O2-C3-C4 180°; C4-C5-O6-C7 -3°; C5-O6-C7-C8 -78°; O6-C7-C8-Si9 178°; C7-C8-Si9-C10 175°", "energy_above_the_lowest_kcal_per_mol": 1.18}